Electron affinities of radicals (computed, isolated molecules, 298.15 K, ±0.8 kcal/mol):

radical: anion; electron affinity (kcal/mol)
O=C(OC1=NC(OC(F)(F)F)=C[N]1)c1nsc(Nc2nncs2)n1: O=C(Oc1nc(OC(F)(F)F)c[n-]1)c1nsc(Nc2nncs2)n1; 74.5
O=C(Oc1nc(OC(F)(F)F)c[nH]1)c1nsc([N]c2nncs2)n1: O=C(Oc1nc(OC(F)(F)F)c[nH]1)c1nsc([N-]c2nncs2)n1; 92.7